Effects of one substituent, computed (isolated molecules, 298.15 K, ±1.9 kJ/mol):

**Bond dissociation enthalpy**

substituent,molecule,product,bond dissociation enthalpy (kJ/mol)
H,CC(=S)OCP(C)C,C[C]=S + CP(C)C[O],366
benzyl,CP(C)COC(=S)CCc1ccccc1,CP(C)C[O] + S=[C]CCc1ccccc1,373
chloro,CP(C)COC(=S)CCl,CP(C)C[O] + S=[C]CCl,370
ethyl,CCCC(=S)OCP(C)C,CCC[C]=S + CP(C)C[O],368
2-furyl,CP(C)COC(=S)Cc1ccco1,CP(C)C[O] + S=[C]Cc1ccco1,376
propynyl,CC#CCC(=S)OCP(C)C,CC#CC[C]=S + CP(C)C[O],373
oxiranyl,CP(C)COC(=S)CC1CO1,CP(C)C[O] + S=[C]CC1CO1,365

substituent,molecule,product,bond dissociation enthalpy (kJ/mol)
carboxy,O=C(O)CCCCCl,[CH2]CC(=O)O + [CH2]CCl,375
methylthio,CSCCCCCl,[CH2]CSC + [CH2]CCl,371
tert-butyl,CC(C)(C)CCCCCl,[CH2]CC(C)(C)C + [CH2]CCl,370
mercapto,SCCCCCl,[CH2]CS + [CH2]CCl,370
formyl,O=CCCCCCl,[CH2]CC=O + [CH2]CCl,374
ethynyl,C#CCCCCCl,C#CC[CH2] + [CH2]CCl,379
nitro,O=[N+]([O-])CCCCCl,[CH2]C[N+](=O)[O-] + [CH2]CCl,381
carbamoyl,NC(=O)CCCCCl,[CH2]CC(N)=O + [CH2]CCl,376

**Proton affinity**

substituent,molecule,product,proton affinity (kJ/mol)
acetyl,CC(=O)c1cccc(S(=O)(=O)NCO)c1,CC(=O)c1cccc(S(=O)(=[OH+])NCO)c1,825
methoxy,COc1cccc(S(=O)(=O)NCO)c1,COc1cccc(S(=O)(=[OH+])NCO)c1,833
aminomethyl,NCc1cccc(S(=O)(=O)NCO)c1,NCc1cccc(S(=O)(=[OH+])NCO)c1,846
carbamoyl,NC(=O)c1cccc(S(=O)(=O)NCO)c1,NC(=O)c1cccc(S(=O)(=[OH+])NCO)c1,823
tert-butyl,CC(C)(C)c1cccc(S(=O)(=O)NCO)c1,CC(C)(C)c1cccc(S(=O)(=[OH+])NCO)c1,837
nitro,O=[N+]([O-])c1cccc(S(=O)(=O)NCO)c1,O=[N+]([O-])c1cccc(S(=O)(=[OH+])NCO)c1,799
cyano,N#Cc1cccc(S(=O)(=O)NCO)c1,N#Cc1cccc(S(=O)(=[OH+])NCO)c1,799
chloro,O=S(=O)(NCO)c1cccc(Cl)c1,O=S(=[OH+])(NCO)c1cccc(Cl)c1,818